Conformers (computed, gas phase, atoms numbered as in the SMILES, hydrogens last, machine-learned potential, ±0.1 kcal/mol):

CC(C)[C@]1([Si@@](C)(CO)CS(C)(=O)=O)CN[C@]2(CO)NCC[C@H]2C1:

conformer,shape,energy above the lowest (kcal/mol)
1,C1-C2-C4-Si5 -175°; C2-C4-Si5-C6 -87°; C4-Si5-C7-O8 57°; Si5-C7-O8-H36 170°; C4-Si5-C9-S10 162°; C2 on C4 axial; Si5 on C4 equatorial; C17 on C16 axial; N19 on C16 equatorial; C21 on C22 equatorial; hydrogen bond O18-H···N19 2.20 Å,0.00
2,C1-C2-C4-Si5 43°; C2-C4-Si5-C6 172°; C4-Si5-C7-O8 105°; Si5-C7-O8-H36 71°; C4-Si5-C9-S10 165°; C2 on C4 axial; Si5 on C4 equatorial; C17 on C16 axial; N19 on C16 equatorial; C21 on C22 equatorial; hydrogen bond O8-H···O13 1.96 Å; hydrogen bond O18-H···N19 2.13 Å,0.12
3,C1-C2-C4-Si5 47°; C2-C4-Si5-C6 46°; C4-Si5-C7-O8 61°; Si5-C7-O8-H36 -71°; C4-Si5-C9-S10 147°; C2 on C4 axial; Si5 on C4 equatorial; C17 on C16 axial; N19 on C16 equatorial; C21 on C22 equatorial; hydrogen bond O8-H···O18 1.90 Å,0.19
4,C1-C2-C4-Si5 -57°; C2-C4-Si5-C6 -151°; C4-Si5-C7-O8 -179°; Si5-C7-O8-H36 -83°; C4-Si5-C9-S10 -151°; hydrogen bond O8-H···O12 1.94 Å; hydrogen bond O18-H···N15 2.19 Å,2.54
5,C1-C2-C4-Si5 -90°; C2-C4-Si5-C6 -71°; C4-Si5-C7-O8 62°; Si5-C7-O8-H36 167°; C4-Si5-C9-S10 157°; C2 on C4 axial; Si5 on C4 equatorial; C17 on C16 axial; N19 on C16 equatorial; C21 on C22 equatorial,3.31

COC(=O)[C@H]1C[C@H]([C@@H](C)CO)CC[C@H]1B(O)O:

conformer,shape,energy above the lowest (kcal/mol)
1,C1-O2-C3-O4 -1°; O2-C3-C5-C6 44°; C6-C7-C8-C9 155°; C7-C8-C10-O11 56°; C8-C10-O11-H31 64°; C3 on C5 axial; C8 on C7 equatorial; B15 on C14 equatorial,0.00
2,C1-O2-C3-O4 0°; O2-C3-C5-C6 46°; C6-C7-C8-C9 -57°; C7-C8-C10-O11 168°; C8-C10-O11-H31 176°; C3 on C5 axial; C8 on C7 equatorial; B15 on C14 equatorial,3.42
3,C1-O2-C3-O4 0°; O2-C3-C5-C6 50°; C6-C7-C8-C9 154°; C7-C8-C10-O11 58°; C8-C10-O11-H31 175°; C3 on C5 axial; C8 on C7 equatorial; B15 on C14 equatorial,3.58
4,C1-O2-C3-O4 -1°; O2-C3-C5-C6 -163°; C6-C7-C8-C9 52°; C7-C8-C10-O11 176°; C8-C10-O11-H31 -64°; C3 on C5 axial; C8 on C7 equatorial; B15 on C14 equatorial,3.93
5,C1-O2-C3-O4 -2°; O2-C3-C5-C6 -168°; C6-C7-C8-C9 41°; C7-C8-C10-O11 171°; C8-C10-O11-H31 179°; C3 on C5 equatorial; C8 on C7 axial; B15 on C14 axial,6.05

COC(=O)[C@H]1C[C@H]([C@@H](C)CO)CC[C@@H]1B(O)O:

conformer,shape,energy above the lowest (kcal/mol)
1,C1-O2-C3-O4 0°; O2-C3-C5-C6 -173°; C6-C7-C8-C9 162°; C7-C8-C10-O11 170°; C8-C10-O11-H31 -61°; C3 on C5 axial; C8 on C7 equatorial; B15 on C14 axial,0.00
2,C1-O2-C3-O4 0°; O2-C3-C5-C6 -166°; C6-C7-C8-C9 -47°; C7-C8-C10-O11 64°; C8-C10-O11-H31 64°; C3 on C5 axial; C8 on C7 equatorial; B15 on C14 axial,0.27
3,C1-O2-C3-O4 0°; O2-C3-C5-C6 -175°; C6-C7-C8-C9 48°; C7-C8-C10-O11 175°; C8-C10-O11-H31 -66°; C3 on C5 axial; C8 on C7 equatorial; B15 on C14 axial,1.80
4,C1-O2-C3-O4 0°; O2-C3-C5-C6 -173°; C6-C7-C8-C9 164°; C7-C8-C10-O11 168°; C8-C10-O11-H31 65°; C3 on C5 axial; C8 on C7 equatorial; B15 on C14 axial,1.84
5,C1-O2-C3-O4 0°; O2-C3-C5-C6 47°; C6-C7-C8-C9 163°; C7-C8-C10-O11 168°; C8-C10-O11-H31 177°; C3 on C5 axial; C8 on C7 equatorial; B15 on C14 axial,1.96

COC(=O)[C@H]1C[C@@H]([C@H](C)CO)CC[C@H]1B(O)O:

conformer,shape,energy above the lowest (kcal/mol)
1,C1-O2-C3-O4 2°; O2-C3-C5-C6 66°; C6-C7-C8-C9 -60°; C7-C8-C10-O11 179°; C8-C10-O11-H31 172°; C3 on C5 equatorial; C8 on C7 equatorial; B15 on C14 axial,0.00
2,C1-O2-C3-O4 3°; O2-C3-C5-C6 -163°; C6-C7-C8-C9 52°; C7-C8-C10-O11 -172°; C8-C10-O11-H31 -70°; C3 on C5 equatorial; C8 on C7 equatorial; B15 on C14 axial,0.04
3,C1-O2-C3-O4 0°; O2-C3-C5-C6 69°; C6-C7-C8-C9 -161°; C7-C8-C10-O11 -169°; C8-C10-O11-H31 63°; C3 on C5 equatorial; C8 on C7 equatorial; B15 on C14 axial,2.24
4,C1-O2-C3-O4 -2°; O2-C3-C5-C6 -166°; C6-C7-C8-C9 -173°; C7-C8-C10-O11 68°; C8-C10-O11-H31 64°; C3 on C5 equatorial; C8 on C7 equatorial; B15 on C14 axial,3.61
5,C1-O2-C3-O4 -5°; O2-C3-C5-C6 167°; C6-C7-C8-C9 -49°; C7-C8-C10-O11 -175°; C8-C10-O11-H31 66°; C3 on C5 equatorial; C8 on C7 equatorial; B15 on C14 axial,3.95

COc1ccc(/C=C/[C@H](C=O)C2CCC2)cc1:

conformer,shape,energy above the lowest (kcal/mol)
1,C1-O2-C3-C4 0°; C5-C6-C7-C8 177°; C7-C8-C9-C10 -113°; C8-C9-C10-O11 -113°; C8-C9-C12-C13 -66°,0.00
2,C1-O2-C3-C4 180°; C5-C6-C7-C8 161°; C7-C8-C9-C10 -115°; C8-C9-C10-O11 -112°; C8-C9-C12-C13 -68°,0.22
3,C1-O2-C3-C4 0°; C5-C6-C7-C8 176°; C7-C8-C9-C10 -115°; C8-C9-C10-O11 -124°; C8-C9-C12-C13 52°,0.97

N#C[C@]1(/N=C/c2ccccc2)CCC[C@H](CNc2cocn2)S1:

conformer,shape,energy above the lowest (kcal/mol)
1,C2-C3-N4-C5 159°; N4-C5-C6-C7 4°; C14-C15-C16-N17 -65°; C15-C16-N17-C18 84°; C16-N17-C18-C19 -161°; C2 on C3 axial; N4 on C3 equatorial; C16 on C15 axial,0.00
2,C2-C3-N4-C5 13°; N4-C5-C6-C7 -2°; C14-C15-C16-N17 -176°; C15-C16-N17-C18 -59°; C16-N17-C18-C19 149°,0.56
3,C2-C3-N4-C5 13°; N4-C5-C6-C7 -2°; C14-C15-C16-N17 -176°; C15-C16-N17-C18 -63°; C16-N17-C18-C19 -20°,0.76
4,C2-C3-N4-C5 135°; N4-C5-C6-C7 -178°; C14-C15-C16-N17 -56°; C15-C16-N17-C18 159°; C16-N17-C18-C19 144°; C2 on C3 axial; N4 on C3 equatorial; C16 on C15 axial; hydrogen bond N17-H···N1 2.28 Å,1.11